**Bond strengths (computed, isolated molecules, 298.15 K, some bonds left out, from a machine-learned potential, ±1.9 kJ/mol)**

CC(Br)CC(N)=O

bond	radicals formed	bond dissociation enthalpy (kJ/mol)
C-Br	C[CH]CC(N)=O + [Br] (bromine atom)	297
C-C	[CH2]C(C)Br + N[C]=O	356
C-C	C[CH]Br + [CH2]C(N)=O	359
C-C	[CH3] (methyl radical) + NC(=O)C[CH]Br	377
C-H	CC(Br)[CH]C(N)=O + [H] (hydrogen atom)	393
C-H	C[C](Br)CC(N)=O + [H] (hydrogen atom)	406
C-N	CC(Br)C[C]=O + [NH2] (amino radical)	415
C-H	[CH2]C(Br)CC(N)=O + [H] (hydrogen atom)	418
N-H	CC(Br)CC([NH])=O + [H] (hydrogen atom)	471

c1cnnc(C2CC2)c1

bond	radicals formed	bond dissociation enthalpy (kJ/mol)
C-H	c1cnnc([C]2CC2)c1 + [H] (hydrogen atom)	426
C-H	[c]1ccc(C2CC2)nn1 + [H] (hydrogen atom)	457
C-H	[CH]1CC1c1cccnn1 + [H] (hydrogen atom)	460
C-H	[c]1ccnnc1C1CC1 + [H] (hydrogen atom)	464
C-H	[c]1cnnc(C2CC2)c1 + [H] (hydrogen atom)	465
C-C	[c]1cccnn1 + [CH]1CC1	469

NPCc1cccs1

bond	radicals formed	bond dissociation enthalpy (kJ/mol)
C-P	N[PH] + [CH2]c1cccs1	234
P-H	N[P]Cc1cccs1 + [H] (hydrogen atom)	321
N-P	[NH2] (amino radical) + [PH]Cc1cccs1	343
C-H	NP[CH]c1cccs1 + [H] (hydrogen atom)	359
N-H	[NH]PCc1cccs1 + [H] (hydrogen atom)	398
C-C	[CH2]PN + [c]1cccs1	438
C-H	NPCc1c[c]cs1 + [H] (hydrogen atom)	482
C-H	NPCc1[c]ccs1 + [H] (hydrogen atom)	484
C-H	NPCc1cc[c]s1 + [H] (hydrogen atom)	492

OCC=CC[SiH3]

bond	radicals formed	bond dissociation enthalpy (kJ/mol)
C-Si	[CH2]C=CCO + [SiH3]	303
C-O	[OH] (hydroxyl radical) + [CH2]C=CC[SiH3]	329
C-H	O[CH]C=CC[SiH3] + [H] (hydrogen atom)	335
C-H	OCC=C[CH][SiH3] + [H] (hydrogen atom)	361
Si-H	OCC=CC[SiH2] + [H] (hydrogen atom)	386
C-C	[CH2]O + [CH]=CC[SiH3]	410
C-C	[CH]=CCO + [CH2][SiH3]	416
O-H	[O]CC=CC[SiH3] + [H] (hydrogen atom)	442
C-H	OCC=[C]C[SiH3] + [H] (hydrogen atom)	449
C-H	OC[C]=CC[SiH3] + [H] (hydrogen atom)	460

CC(=O)Nc1nnon1

bond	radicals formed	bond dissociation enthalpy (kJ/mol)
C-C	[CH3] (methyl radical) + O=[C]Nc1nnon1	383
C-H	[CH2]C(=O)Nc1nnon1 + [H] (hydrogen atom)	411
C-N	CC([NH])=O + [c]1nnon1	500

CC(=O)ONCC#N

bond	radicals formed	bond dissociation enthalpy (kJ/mol)
N-O	CC([O])=O + N#CC[NH]	241
C-N	CC(=O)O[NH] + [CH2]C#N	274
C-O	C[C]=O (acetyl radical) + N#CCN[O]	300
C-H	CC(=O)ON[CH]C#N + [H] (hydrogen atom)	372
N-H	CC(=O)O[N]CC#N + [H] (hydrogen atom)	375
C-C	[CH3] (methyl radical) + N#CCNO[C]=O	404
C-H	[CH2]C(=O)ONCC#N + [H] (hydrogen atom)	414
C-C	[CH2]NOC(C)=O + [C]#N	476